**Computed conformers of N#C/C=C\[C@@H](O)c1ccc(C(F)(F)F)cc1 (isolated molecules, atoms numbered as in the SMILES, hydrogens last, machine-learned potential, ±0.004 eV)**

| conformer | shape | ΔE (eV) |
| --- | --- | --- |
| 1 | C3-C4-C5-O6 144°; C4-C5-O6-H20 -180°; C4-C5-C7-C8 94°; C9-C10-C11-F12 -165° | 0.000 |
| 2 | C3-C4-C5-O6 145°; C4-C5-O6-H20 -180°; C4-C5-C7-C8 96°; C9-C10-C11-F12 154° | 0.001 |
| 3 | C3-C4-C5-O6 132°; C4-C5-O6-H20 -66°; C4-C5-C7-C8 78°; C9-C10-C11-F12 37° | 0.010 |
| 4 | C3-C4-C5-O6 14°; C4-C5-O6-H20 -57°; C4-C5-C7-C8 -96°; C9-C10-C11-F12 151° | 0.112 |
| 5 | C3-C4-C5-O6 12°; C4-C5-O6-H20 -58°; C4-C5-C7-C8 -92°; C9-C10-C11-F12 62° | 0.113 |